Geometry (computed, isolated molecules, Å, at the energy minimum)

22
C6H13NOSi
H 1.8842 0.1418 2.0384
H 2.1255 -2.2439 -0.5864
C 1.4140 0.4571 1.1058
H -0.7242 -1.5333 2.5866
H 1.7240 -2.8335 1.0243
Si 0.3138 -0.8908 0.4353
H -1.7151 -0.3494 1.7284
H -2.3413 3.1272 -0.6755
H 0.8467 1.3654 1.3111
H 2.2093 0.7091 0.4025
H -1.7286 -2.0396 1.2287
O -0.9700 4.3390 -1.5463
C -0.6388 1.9997 -1.4451
C -1.0936 -1.2361 1.6042
C -1.3812 3.2556 -1.1995
C -0.3984 -0.3089 -1.2266
H -1.0809 -1.0859 -1.5773
H 0.6758 -3.2187 -0.3376
C 1.3005 -2.4386 0.0998
N -1.1482 0.9073 -1.0364
H 0.3150 2.0752 -1.9745
H 0.4115 -0.1986 -1.9600

Structure: C[Si](C)(C)C/N=C/C=O

22
C6H13NOSi
H 0.3099 -0.8098 2.0361
C -2.3930 1.1191 0.2325
H 0.1239 1.8632 0.4846
O -3.1069 1.2147 2.4719
H 0.5525 -2.3137 1.1545
H 2.8000 0.4926 0.7101
H -3.4316 0.9516 -0.0422
C -0.1105 1.3077 -0.4287
Si 0.7462 -0.3862 -0.3749
H -0.9870 -1.4725 1.0361
C 0.3775 -1.3020 -1.9526
H 2.9738 0.4699 -1.0457
H 3.1197 -1.0247 -0.1254
C 2.5777 -0.0801 -0.1912
H 0.8609 -2.2798 -1.9592
H -1.1613 1.4863 2.0575
H 0.3181 1.8588 -1.2681
C 0.0923 -1.3258 1.0994
C -2.1812 1.2934 1.6946
N -1.5194 1.1333 -0.6978
H -0.6957 -1.4505 -2.0713
H 0.7340 -0.7455 -2.8202

Structure: C[Si](C)(C)C/N=C\C=O

23
C10H12S
H 0.7059 -2.1813 -1.2980
H 0.1720 -0.5045 -1.2768
C 3.1697 -1.4989 -0.7746
H 3.0934 -2.4090 -1.3558
C -1.4433 2.8685 -0.5316
S 0.2265 2.1148 1.2409
C -0.1190 -1.5340 0.5641
C -1.6172 -1.5317 0.5072
H -2.5433 0.9561 -0.7286
H -2.1656 -2.2492 1.0978
C 0.6797 -1.2747 -0.6895
H 4.1611 -1.1486 -0.5274
H -2.0627 -1.2903 -0.4471
H 0.0305 4.3206 0.2158
H 0.3341 -2.2389 1.2493
C -0.3992 3.3335 0.2127
C -0.9196 0.9504 0.6862
C -0.9061 -0.4218 1.2333
H -1.9837 3.4753 -1.2414
H -0.9373 -0.4755 2.3133
C 2.0803 -0.8373 -0.3871
C -1.7419 1.5041 -0.2569
H 2.1857 0.0726 0.1942

Structure: C=CC[C@@H]1C[C@@H]1c1cccs1

16
C5H8O3
H 0.4093 1.1143 1.7921
C -1.0003 -0.1673 -1.0873
O -0.0564 -0.6475 -1.6899
H -1.7027 0.9527 0.6700
O 2.7143 0.3708 1.2455
H 1.9600 0.5257 -0.5880
C 0.3560 0.6033 0.8390
H -2.4078 -0.7539 -2.5810
H -3.0472 -0.7581 -0.9174
H 1.6072 -1.0183 0.1761
C -0.8252 0.5139 0.2133
H 3.1256 -0.9881 2.4727
O 2.4156 -0.3366 2.4791
C 1.6607 0.0568 0.3494
H -2.8054 0.7695 -1.7464
C -2.4037 -0.2373 -1.6271

Structure: CC(=O)/C=C\COO

26
C8H14N4
H -0.8515 1.5952 1.6145
H -3.2461 0.0947 0.5985
H 4.4472 1.1852 -1.6657
C -2.3477 -0.4953 0.7694
H -2.5433 -1.5029 0.4036
C 1.2654 -0.0713 -0.2332
H -1.6444 -0.8513 -1.8314
C -1.0889 1.6114 0.5497
H -0.8515 0.7155 -2.0654
N 0.0748 -0.5581 0.2309
H -0.3251 2.1737 0.0223
C 0.1611 -1.6525 1.1831
H -0.8058 -2.1179 1.3071
C 2.5153 -0.5854 0.2124
C -1.5792 0.1755 -1.4705
C 3.5384 0.8100 -1.2204
H -2.1741 -0.5298 1.8443
N 1.2589 0.9234 -1.1306
H 0.8366 -2.4192 0.8067
H -2.5556 0.6444 -1.5962
H 0.5183 -1.3308 2.1672
N 3.6486 -0.1498 -0.2884
H 2.5851 -1.3349 0.9867
N 2.4124 1.3628 -1.6309
H -2.0421 2.1246 0.4222
C -1.2069 0.1827 0.0138

Structure: CN(c1cncnn1)C(C)(C)C